**Vibrations (computed, isolated molecules, harmonic)**

O=C(O)c1cc(S/C=N/O)ccc1[C@H](O)/C(=N\O)c1conn1, C12H10N4O6S

Frequencies (harmonic, cm-1): 15, 27, 33, 43, 46, 58, 89, 103, 116, 133, 157, 168, 180, 199, 211, 268, 285, 303, 330, 355, 366, 386, 399, 403, 415, 425, 432, 447, 473, 476, 495, 568, 581, 591, 603, 626, 638, 662, 698, 714, 728, 778, 812, 838, 861, 862, 892, 906, 917, 930, 938, 969, 971, 999, 1016, 1069, 1099, 1136, 1143, 1153, 1174, 1211, 1221, 1252, 1257, 1299, 1310, 1318, 1327, 1336, 1390, 1392, 1399, 1423, 1438, 1450, 1527, 1606, 1635, 1639, 1643, 1673, 1778, 3067, 3124, 3192, 3220, 3236, 3298, 3777, 3806, 3840, 3844
Zero-point energy: 596 kJ/mol
Entropy at 298.15 K (vibrations below 60 cm^-1 counted as 60): 639.7 J/(mol K)
Rotational constants (GHz): 0.401, 0.150, 0.138

O=C(O)c1cc(S/C=N\O)ccc1[C@H](O)/C(=N/O)c1conn1, C12H10N4O6S

Frequencies (harmonic, cm-1): 17, 26, 30, 33, 55, 66, 74, 94, 128, 140, 157, 168, 188, 196, 217, 253, 257, 308, 332, 349, 360, 372, 398, 420, 426, 449, 453, 464, 514, 537, 572, 594, 605, 620, 632, 658, 660, 663, 693, 705, 735, 784, 791, 826, 843, 857, 869, 877, 884, 938, 939, 967, 996, 1003, 1023, 1069, 1100, 1131, 1143, 1153, 1172, 1210, 1218, 1250, 1271, 1286, 1306, 1313, 1328, 1358, 1361, 1387, 1400, 1419, 1435, 1451, 1527, 1607, 1610, 1641, 1655, 1705, 1785, 3085, 3189, 3198, 3225, 3231, 3328, 3778, 3799, 3836, 3845
Zero-point energy: 598 kJ/mol
Entropy at 298.15 K (vibrations below 60 cm^-1 counted as 60): 638.4 J/(mol K)
Rotational constants (GHz): 0.639, 0.101, 0.097

O=C(O)c1cc2c(c(NS(=O)(=O)c3cnsn3)c1)NCC2, C11H10N4O4S2

Frequencies (harmonic, cm-1): 18, 26, 54, 65, 72, 100, 111, 154, 168, 183, 192, 225, 252, 288, 319, 331, 339, 367, 398, 429, 500, 525, 529, 534, 543, 549, 594, 610, 623, 633, 646, 686, 698, 715, 762, 767, 784, 815, 840, 848, 895, 903, 916, 936, 939, 949, 966, 972, 1043, 1069, 1089, 1104, 1174, 1178, 1196, 1211, 1220, 1238, 1277, 1305, 1306, 1321, 1350, 1355, 1367, 1384, 1403, 1446, 1472, 1482, 1487, 1489, 1522, 1536, 1649, 1667, 1790, 3006, 3048, 3118, 3124, 3204, 3230, 3249, 3536, 3559, 3781
Zero-point energy: 579 kJ/mol
Entropy at 298.15 K (vibrations below 60 cm^-1 counted as 60): 573.9 J/(mol K)
Rotational constants (GHz): 0.363, 0.215, 0.175

O=C(O)c1cc2c(cn1)CNCC2, C9H10N2O2

Frequencies (harmonic, cm-1): 72, 82, 134, 164, 189, 305, 318, 336, 354, 428, 462, 481, 541, 553, 615, 652, 717, 747, 749, 764, 806, 820, 904, 928, 936, 945, 970, 1021, 1036, 1093, 1118, 1166, 1198, 1213, 1219, 1250, 1265, 1294, 1308, 1319, 1339, 1364, 1398, 1431, 1466, 1471, 1487, 1499, 1514, 1523, 1611, 1657, 1834, 2938, 2951, 3048, 3081, 3094, 3104, 3164, 3205, 3549, 3612
Zero-point energy: 489 kJ/mol
Entropy at 298.15 K (vibrations below 60 cm^-1 counted as 60): 419.3 J/(mol K)
Rotational constants (GHz): 2.167, 0.465, 0.388